# Electron affinities of radicals, computed (isolated molecules, 298.15 K, machine-learned potential, ±0.5 kcal/mol)

radical                                       anion                                          electron affinity (kcal/mol)
CC(C)CC(C)[CH]S(C)(=O)=O                      CC(C)CC(C)[CH-]S(C)(=O)=O                      45.4
CC(C)[CH]C(=O)CC=O                            CC(C)[CH-]C(=O)CC=O                            51.1
[CH2]S(=O)(=O)CC(C)CC(C)C                     [CH2-]S(=O)(=O)CC(C)CC(C)C                     53.1
CC(C)CC(=O)[CH]C=O                            CC(C)CC(=O)[CH-]C=O                            67.2
[CH2]S(=O)(=O)c1oc(-c2ccccc2)cc1[N+](=O)[O-]  [CH2-]S(=O)(=O)c1oc(-c2ccccc2)cc1[N+](=O)[O-]  68.9